## Conformers (calculated, isolated molecules, atoms numbered as in the SMILES, hydrogens last, machine-learned potential, ±0.4 kJ/mol)

### CC(=O)N(C(C)=O)[C@@H]1CC[C@H](Oc2c(S)ccc3nncnc23)S1

conformer,shape,relative energy (kJ/mol)
1,C1-C2-N4-C5 170°; C2-N4-C5-C6 22°; C2-N4-C8-C9 -141°; C10-C11-O12-C13 155°; C11-O12-C13-C14 120°,0.00
2,C1-C2-N4-C5 -3°; C2-N4-C5-C6 157°; C2-N4-C8-C9 55°; C10-C11-O12-C13 179°; C11-O12-C13-C14 122°,6.83
3,C1-C2-N4-C5 -6°; C2-N4-C5-C6 159°; C2-N4-C8-C9 56°; C10-C11-O12-C13 178°; C11-O12-C13-C14 123°,6.92
4,C1-C2-N4-C5 24°; C2-N4-C5-C6 24°; C2-N4-C8-C9 -135°; C10-C11-O12-C13 153°; C11-O12-C13-C14 120°,9.24

### N[C@@H]1C[C@@H](Cl)SN[C@@](O)(Br)[C@@H]1O

conformer,shape,relative energy (kJ/mol)
1,H13-N1-C2-C3 -162°; N7-C8-O9-H20 -164°; C8-C11-O12-H22 74°; hydrogen bond O9-H···O12 2.06 Å,0.00
2,H13-N1-C2-C3 65°; N7-C8-O9-H20 -172°; C8-C11-O12-H22 -91°; hydrogen bond O9-H···O12 2.09 Å; hydrogen bond O12-H···N1 2.25 Å,8.75
3,H13-N1-C2-C3 34°; N7-C8-O9-H20 -71°; C8-C11-O12-H22 -23°; hydrogen bond O9-H···N1 1.91 Å; hydrogen bond O12-H···O9 2.11 Å,10.01
4,H13-N1-C2-C3 -52°; N7-C8-O9-H20 -103°; C8-C11-O12-H22 -171°; hydrogen bond O9-H···O12 1.92 Å; hydrogen bond O12-H···N1 2.20 Å,12.83

### N[C@@H]1C[C@@H](Cl)SN[C@@](O)(Br)[C@H]1O

conformer,shape,relative energy (kJ/mol)
1,H13-N1-C2-C3 -71°; N7-C8-O9-H20 -168°; C8-C11-O12-H22 56°,0.00
2,H13-N1-C2-C3 38°; N7-C8-O9-H20 -169°; C8-C11-O12-H22 132°; hydrogen bond O9-H···O12 2.11 Å; hydrogen bond O12-H···N1 1.91 Å,2.37
3,H13-N1-C2-C3 -82°; N7-C8-O9-H20 -79°; C8-C11-O12-H22 -47°; hydrogen bond O9-H···N1 1.97 Å,4.57
4,H13-N1-C2-C3 90°; N7-C8-O9-H20 34°; C8-C11-O12-H22 -64°; hydrogen bond N1-H···O9 2.21 Å,4.57

### N[C@@H]1C[C@@H](Cl)SN[C@](O)(Br)[C@H]1O

conformer,shape,relative energy (kJ/mol)
1,H13-N1-C2-C3 -83°; N7-C8-O9-H20 164°; C8-C11-O12-H22 137°; hydrogen bond O9-H···O12 1.99 Å; hydrogen bond O12-H···N1 1.88 Å,0.00
2,H13-N1-C2-C3 -64°; N7-C8-O9-H20 175°; C8-C11-O12-H22 -70°; hydrogen bond O9-H···O12 2.27 Å,3.66
3,H13-N1-C2-C3 60°; N7-C8-O9-H20 170°; C8-C11-O12-H22 -69°; hydrogen bond O9-H···O12 2.11 Å,3.98
4,H13-N1-C2-C3 -172°; N7-C8-O9-H20 175°; C8-C11-O12-H22 -69°; hydrogen bond O9-H···O12 2.27 Å,9.15